**Computed reaction thermochemistry (gas phase, 298.15 K, ±0.03 eV)**

| reaction | type | reaction enthalpy (eV) | ΔG (eV) | log10 K |
| --- | --- | --- | --- | --- |
| N#Cc1ccc(CC(F)F)cc1 + nitric acid, O[N+](=O)[O-] = N#Cc1ccc(CC(F)F)c([N+](=O)[O-])c1 + water, O | nitration of the aromatic ring with nitric acid | -1.112 | -1.032 | 17.4 |
| N#Cc1ccc(CC(F)F)cc1 + chlorine, ClCl = N#Cc1ccc(C(Cl)C(F)F)cc1 + hydrogen chloride, Cl | chlorination of a saturated carbon | -1.092 | -1.058 | 17.9 |
| N#Cc1ccc(CC(F)F)cc1 + chlorine, ClCl = N#Cc1ccc(CC(F)F)cc1Cl + hydrogen chloride, Cl | chlorination of the aromatic ring | -1.174 | -1.146 | 19.4 |
| N#Cc1ccc(CC(F)F)cc1 + water, O = NC(=O)c1ccc(CC(F)F)cc1 | addition of water to the C≡N bond | -0.773 | -0.278 | 4.7 |